Calculated geometry (isolated molecules, Å, at the energy minimum):

**C=C[C@@H](N/C=C\N(C)C)[C@H]1CO1, C9H16N2O**

Rotational constants (GHz): 1.548, 0.529, 0.473

28
C=C[C@@H](N/C=C\N(C)C)[C@H]1CO1 C9H16N2O
C -1.8962 -0.5893 3.3523
C -0.7282 -0.0868 2.9573
C -0.5157 0.8003 1.7583
N 0.3719 0.1249 0.8270
C 1.1778 0.8974 0.0013
C 1.5656 0.5171 -1.2239
N 1.1212 -0.7179 -1.7694
C 1.0708 -0.6809 -3.2190
C 1.9250 -1.8440 -1.3033
C -1.8233 1.2433 1.1392
C -2.0047 1.3861 -0.3039
O -2.5274 0.2473 0.3941
H -1.9529 -1.2333 4.2178
H -2.8152 -0.3911 2.8192
H 0.1784 -0.3374 3.4952
H 0.0064 1.7027 2.0938
H -0.0896 -0.6237 0.3224
H 1.5430 1.8210 0.4294
H 2.2538 1.1295 -1.7987
H 2.0645 -0.5241 -3.6646
H 0.4159 0.1252 -3.5431
H 0.6729 -1.6227 -3.5932
H 2.9570 -1.7955 -1.6770
H 1.4746 -2.7752 -1.6457
H 1.9516 -1.8466 -0.2158
H -2.4613 1.8326 1.7905
H -1.1795 1.1687 -0.9684
H -2.7566 2.0724 -0.6717

**C=C[C@@H](N/C=C/N(C)C)OC, C8H16N2O**

Rotational constants (GHz): 2.180, 0.529, 0.466

27
C=C[C@@H](N/C=C/N(C)C)OC C8H16N2O
C 3.6467 0.7516 1.5162
C 2.6902 1.5279 1.0117
C 1.4612 1.0492 0.2857
N 1.2100 -0.3266 0.5530
C 0.1412 -0.9874 -0.0857
C -0.6592 -0.4394 -1.0134
N -1.5791 -1.1335 -1.8108
C -2.8319 -0.4188 -1.9751
C -1.7753 -2.5236 -1.4762
O 0.3724 1.9413 0.5551
C -0.1325 1.8313 1.8688
H 3.6069 -0.3247 1.4266
H 4.5028 1.1843 2.0130
H 2.7636 2.6059 1.0880
H 1.6017 1.1605 -0.7922
H 1.3056 -0.5676 1.5273
H 0.0695 -2.0334 0.1740
H -0.6035 0.6192 -1.2260
H -3.4212 -0.3901 -1.0482
H -3.4255 -0.9004 -2.7503
H -2.6267 0.6053 -2.2813
H -2.1622 -2.6603 -0.4549
H -2.4868 -2.9585 -2.1750
H -0.8327 -3.0621 -1.5622
H 0.6535 1.9640 2.6182
H -0.6191 0.8656 2.0274
H -0.8695 2.6203 1.9864